Calculated bond lengths and angles (isolated molecules, atoms numbered as in the SMILES, hydrogens last)

**C[C@]1(C#N)CNC[C@@H]2CCN[C@H]21**

bond: length (Å)
C1-C2: 1.529
C2-C3: 1.471
C3#N4: 1.157
C2-C5: 1.541
C5-N6: 1.452
N6-C7: 1.462
C7-C8: 1.513
C8-C9: 1.523
C9-C10: 1.556
C10-N11: 1.484
N11-C12: 1.457
C12-C2: 1.527
C12-C8: 1.524
C1-H13: 1.089
C1-H14: 1.089
C1-H15: 1.087
C5-H16: 1.090
C5-H17: 1.101
N6-H18: 1.009
C7-H19: 1.102
C7-H20: 1.089
C8-H21: 1.094
C9-H22: 1.088
C9-H23: 1.092
C10-H24: 1.088
C10-H25: 1.089
N11-H26: 1.015
C12-H27: 1.099

angle: value (degrees)
C1-C2-C3: 109.1
C1-C2-C5: 110.4
C1-C2-C12: 111.9
C3-C2-C5: 110.1
C3-C2-C12: 109.2
C5-C2-C12: 106.1
C2-C3-N4: 176.9
C2-C5-N6: 111.6
C5-N6-C7: 113.3
N6-C7-C8: 106.6
C7-C8-C9: 120.3
C7-C8-C12: 110.2
C9-C8-C12: 100.6
C8-C9-C10: 103.1

**C[C@]1(C#N)CNC[C@@H]2CCN[C@@H]21**

bond: length (Å)
C1-C2: 1.527
C2-C3: 1.471
C3#N4: 1.158
C2-C5: 1.542
C5-N6: 1.449
N6-C7: 1.456
C7-C8: 1.532
C8-C9: 1.527
C9-C10: 1.536
C10-N11: 1.479
N11-C12: 1.463
C12-C2: 1.543
C12-C8: 1.530
C1-H13: 1.088
C1-H14: 1.089
C1-H15: 1.090
C5-H16: 1.090
C5-H17: 1.091
N6-H18: 1.014
C7-H19: 1.093
C7-H20: 1.090
C8-H21: 1.091
C9-H22: 1.090
C9-H23: 1.090
C10-H24: 1.091
C10-H25: 1.090
N11-H26: 1.008
C12-H27: 1.099

angle: value (degrees)
C1-C2-C3: 109.3
C1-C2-C5: 110.8
C1-C2-C12: 111.4
C3-C2-C5: 107.9
C3-C2-C12: 107.2
C5-C2-C12: 110.1
C2-C3-N4: 178.5
C2-C5-N6: 114.1
C5-N6-C7: 111.1
N6-C7-C8: 114.9
C7-C8-C9: 111.1
C7-C8-C12: 111.5
C9-C8-C12: 101.1
C8-C9-C10: 103.2

**C[C@]1(C#N)CNCS1**

bond: length (Å)
C1-C2: 1.524
C2-C3: 1.469
C3#N4: 1.158
C2-C5: 1.549
C5-N6: 1.446
N6-C7: 1.439
C7-S8: 1.863
S8-C2: 1.828
C1-H9: 1.088
C1-H10: 1.090
C1-H11: 1.087
C5-H12: 1.088
C5-H13: 1.091
N6-H14: 1.013
C7-H15: 1.087
C7-H16: 1.085

angle: value (degrees)
C1-C2-C3: 110.5
C1-C2-C5: 112.8
C1-C2-S8: 112.1
C3-C2-C5: 108.4
C3-C2-S8: 109.2
C5-C2-S8: 103.6
C2-C3-N4: 177.3
C2-C5-N6: 109.0
C5-N6-C7: 107.0
N6-C7-S8: 108.2
C7-S8-C2: 91.9

**C[C@]1(C#N)Cc2ccc(Cl)cc2O1**

bond: length (Å)
C1-C2: 1.519
C2-C3: 1.470
C3#N4: 1.156
C2-C5: 1.551
C5-C6: 1.501
C6:C7: 1.384
C7:C8: 1.394
C8:C9: 1.391
C9-Cl10: 1.731
C9:C11: 1.392
C11:C12: 1.382
C12-O13: 1.364
O13-C2: 1.449
C12:C6: 1.387
C1-H14: 1.087
C1-H15: 1.089
C1-H16: 1.089
C5-H17: 1.090
C5-H18: 1.088
C7-H19: 1.081
C8-H20: 1.079
C11-H21: 1.079

angle: value (degrees)
C1-C2-C3: 110.6
C1-C2-C5: 112.3
C1-C2-O13: 108.4
C3-C2-C5: 111.8
C3-C2-O13: 107.1
C5-C2-O13: 106.4
C2-C3-N4: 177.6
C2-C5-C6: 101.1
C5-C6-C7: 132.1
C5-C6-C12: 108.2
C7-C6-C12: 119.6
C6-C7-C8: 119.2
C7-C8-C9: 119.5
C8-C9-Cl10: 119.0

**C[C@]1(C#N)NCC[C@H]1N**

bond: length (Å)
C1-C2: 1.517
C2-C3: 1.486
C3#N4: 1.158
C2-N5: 1.451
N5-C6: 1.472
C6-C7: 1.539
C7-C8: 1.533
C8-N9: 1.443
C8-C2: 1.551
C1-H10: 1.088
C1-H11: 1.090
C1-H12: 1.089
N5-H13: 1.011
C6-H14: 1.093
C6-H15: 1.087
C7-H16: 1.090
C7-H17: 1.086
C8-H18: 1.091
N9-H19: 1.013
N9-H20: 1.011

angle: value (degrees)
C1-C2-C3: 109.9
C1-C2-N5: 112.1
C1-C2-C8: 113.9
C3-C2-N5: 112.0
C3-C2-C8: 108.1
N5-C2-C8: 100.4
C2-C3-N4: 177.5
C2-N5-C6: 107.1
N5-C6-C7: 104.1
C6-C7-C8: 105.4
C7-C8-N9: 112.3
C7-C8-C2: 102.6
N9-C8-C2: 118.5

**C[C@]1(C#N)NCC[C@@H]1N**

bond: length (Å)
C1-C2: 1.518
C2-C3: 1.487
C3#N4: 1.158
C2-N5: 1.456
N5-C6: 1.468
C6-C7: 1.541
C7-C8: 1.540
C8-N9: 1.450
C8-C2: 1.557
C1-H10: 1.089
C1-H11: 1.089
C1-H12: 1.087
N5-H13: 1.011
C6-H14: 1.094
C6-H15: 1.087
C7-H16: 1.087
C7-H17: 1.087
C8-H18: 1.089
N9-H19: 1.013
N9-H20: 1.011

angle: value (degrees)
C1-C2-C3: 109.0
C1-C2-N5: 112.0
C1-C2-C8: 115.8
C3-C2-N5: 111.5
C3-C2-C8: 107.8
N5-C2-C8: 100.4
C2-C3-N4: 177.8
C2-N5-C6: 106.1
N5-C6-C7: 103.5
C6-C7-C8: 105.8
C7-C8-N9: 110.1
C7-C8-C2: 102.0
N9-C8-C2: 114.3